# Bond dissociation enthalpy by substituent (computed, isolated molecules, 298.15 K, ±0.02 eV)

{"substituent": "ethyl", "molecule": "CCCC(O)CS(C)(=O)=O", "product": "CCCC(O)[CH]S(C)(=O)=O + [H]", "bond_dissociation_enthalpy_ev": 4.364}
{"substituent": "hydroxy", "molecule": "CS(=O)(=O)CC(O)CO", "product": "CS(=O)(=O)[CH]C(O)CO + [H]", "bond_dissociation_enthalpy_ev": 4.368}
{"substituent": "hydroxymethyl", "molecule": "CS(=O)(=O)CC(O)CCO", "product": "CS(=O)(=O)[CH]C(O)CCO + [H]", "bond_dissociation_enthalpy_ev": 4.391}
{"substituent": "amino", "molecule": "CS(=O)(=O)CC(O)CN", "product": "CS(=O)(=O)[CH]C(O)CN + [H]", "bond_dissociation_enthalpy_ev": 4.392}
{"substituent": "tert-butyl", "molecule": "CC(C)(C)CC(O)CS(C)(=O)=O", "product": "CC(C)(C)CC(O)[CH]S(C)(=O)=O + [H]", "bond_dissociation_enthalpy_ev": 4.398}
{"substituent": "H", "molecule": "CC(O)CS(C)(=O)=O", "product": "CC(O)[CH]S(C)(=O)=O + [H]", "bond_dissociation_enthalpy_ev": 4.400}
{"substituent": "acetamido", "molecule": "CC(=O)NCC(O)CS(C)(=O)=O", "product": "CC(=O)NCC(O)[CH]S(C)(=O)=O + [H]", "bond_dissociation_enthalpy_ev": 4.401}
{"substituent": "isopropyl", "molecule": "CC(C)CC(O)CS(C)(=O)=O", "product": "CC(C)CC(O)[CH]S(C)(=O)=O + [H]", "bond_dissociation_enthalpy_ev": 4.403}
{"substituent": "carbamoyl", "molecule": "CS(=O)(=O)CC(O)CC(N)=O", "product": "CS(=O)(=O)[CH]C(O)CC(N)=O + [H]", "bond_dissociation_enthalpy_ev": 4.407}
{"substituent": "vinyl", "molecule": "C=CCC(O)CS(C)(=O)=O", "product": "C=CCC(O)[CH]S(C)(=O)=O + [H]", "bond_dissociation_enthalpy_ev": 4.413}
{"substituent": "acetoxy", "molecule": "CC(=O)OCC(O)CS(C)(=O)=O", "product": "CC(=O)OCC(O)[CH]S(C)(=O)=O + [H]", "bond_dissociation_enthalpy_ev": 4.424}
{"substituent": "methylthio", "molecule": "CSCC(O)CS(C)(=O)=O", "product": "CSCC(O)[CH]S(C)(=O)=O + [H]", "bond_dissociation_enthalpy_ev": 4.426}
{"substituent": "methyl", "molecule": "CCC(O)CS(C)(=O)=O", "product": "CCC(O)[CH]S(C)(=O)=O + [H]", "bond_dissociation_enthalpy_ev": 4.432}
{"substituent": "aminomethyl", "molecule": "CS(=O)(=O)CC(O)CCN", "product": "CS(=O)(=O)[CH]C(O)CCN + [H]", "bond_dissociation_enthalpy_ev": 4.434}
{"substituent": "phenyl", "molecule": "CS(=O)(=O)CC(O)Cc1ccccc1", "product": "CS(=O)(=O)[CH]C(O)Cc1ccccc1 + [H]", "bond_dissociation_enthalpy_ev": 4.439}
{"substituent": "methoxycarbonyl", "molecule": "COC(=O)CC(O)CS(C)(=O)=O", "product": "COC(=O)CC(O)[CH]S(C)(=O)=O + [H]", "bond_dissociation_enthalpy_ev": 4.445}
{"substituent": "fluoro", "molecule": "CS(=O)(=O)CC(O)CF", "product": "CS(=O)(=O)[CH]C(O)CF + [H]", "bond_dissociation_enthalpy_ev": 4.447}
{"substituent": "chloro", "molecule": "CS(=O)(=O)CC(O)CCl", "product": "CS(=O)(=O)[CH]C(O)CCl + [H]", "bond_dissociation_enthalpy_ev": 4.453}
{"substituent": "cyano", "molecule": "CS(=O)(=O)CC(O)CC#N", "product": "CS(=O)(=O)[CH]C(O)CC#N + [H]", "bond_dissociation_enthalpy_ev": 4.464}
{"substituent": "dimethylamino", "molecule": "CN(C)CC(O)CS(C)(=O)=O", "product": "CN(C)CC(O)[CH]S(C)(=O)=O + [H]", "bond_dissociation_enthalpy_ev": 4.483}

{"substituent": "isopropyl", "molecule": "CC(C)Cc1cccc(OS(C)(=O)=O)c1", "product": "CC(C)Cc1c[c]cc(OS(C)(=O)=O)c1 + [H]", "bond_dissociation_enthalpy_ev": 4.898}
{"substituent": "methyl", "molecule": "CCc1cccc(OS(C)(=O)=O)c1", "product": "CCc1c[c]cc(OS(C)(=O)=O)c1 + [H]", "bond_dissociation_enthalpy_ev": 4.899}
{"substituent": "H", "molecule": "Cc1cccc(OS(C)(=O)=O)c1", "product": "Cc1c[c]cc(OS(C)(=O)=O)c1 + [H]", "bond_dissociation_enthalpy_ev": 4.900}
{"substituent": "phenyl", "molecule": "CS(=O)(=O)Oc1cccc(Cc2ccccc2)c1", "product": "CS(=O)(=O)Oc1c[c]cc(Cc2ccccc2)c1 + [H]", "bond_dissociation_enthalpy_ev": 4.901}
{"substituent": "dimethylamino", "molecule": "CN(C)Cc1cccc(OS(C)(=O)=O)c1", "product": "CN(C)Cc1c[c]cc(OS(C)(=O)=O)c1 + [H]", "bond_dissociation_enthalpy_ev": 4.903}
{"substituent": "ethynyl", "molecule": "C#CCc1cccc(OS(C)(=O)=O)c1", "product": "C#CCc1c[c]cc(OS(C)(=O)=O)c1 + [H]", "bond_dissociation_enthalpy_ev": 4.908}
{"substituent": "methoxycarbonyl", "molecule": "COC(=O)Cc1cccc(OS(C)(=O)=O)c1", "product": "COC(=O)Cc1c[c]cc(OS(C)(=O)=O)c1 + [H]", "bond_dissociation_enthalpy_ev": 4.911}
{"substituent": "nitro", "molecule": "CS(=O)(=O)Oc1cccc(C[N+](=O)[O-])c1", "product": "CS(=O)(=O)Oc1c[c]cc(C[N+](=O)[O-])c1 + [H]", "bond_dissociation_enthalpy_ev": 4.927}

{"substituent": "dimethylamino", "molecule": "CN(C)c1ccc(C(=O)O)nn1", "product": "CN(C)c1[c]cc(C(=O)O)nn1 + [H]", "bond_dissociation_enthalpy_ev": 4.774}
{"substituent": "vinyl", "molecule": "C=Cc1ccc(C(=O)O)nn1", "product": "C=Cc1[c]cc(C(=O)O)nn1 + [H]", "bond_dissociation_enthalpy_ev": 4.832}
{"substituent": "methyl", "molecule": "Cc1ccc(C(=O)O)nn1", "product": "Cc1[c]cc(C(=O)O)nn1 + [H]", "bond_dissociation_enthalpy_ev": 4.855}
{"substituent": "ethyl", "molecule": "CCc1ccc(C(=O)O)nn1", "product": "CCc1[c]cc(C(=O)O)nn1 + [H]", "bond_dissociation_enthalpy_ev": 4.858}
{"substituent": "cyclopropyl", "molecule": "O=C(O)c1ccc(C2CC2)nn1", "product": "O=C(O)c1c[c]c(C2CC2)nn1 + [H]", "bond_dissociation_enthalpy_ev": 4.869}
{"substituent": "benzyl", "molecule": "O=C(O)c1ccc(Cc2ccccc2)nn1", "product": "O=C(O)c1c[c]c(Cc2ccccc2)nn1 + [H]", "bond_dissociation_enthalpy_ev": 4.878}
{"substituent": "hydroxymethyl", "molecule": "O=C(O)c1ccc(CO)nn1", "product": "O=C(O)c1c[c]c(CO)nn1 + [H]", "bond_dissociation_enthalpy_ev": 4.885}
{"substituent": "H", "molecule": "O=C(O)c1cccnn1", "product": "O=C(O)c1c[c]cnn1 + [H]", "bond_dissociation_enthalpy_ev": 4.886}
{"substituent": "aminomethyl", "molecule": "NCc1ccc(C(=O)O)nn1", "product": "NCc1[c]cc(C(=O)O)nn1 + [H]", "bond_dissociation_enthalpy_ev": 4.889}
{"substituent": "acetamido", "molecule": "CC(=O)Nc1ccc(C(=O)O)nn1", "product": "CC(=O)Nc1[c]cc(C(=O)O)nn1 + [H]", "bond_dissociation_enthalpy_ev": 4.921}
{"substituent": "chloro", "molecule": "O=C(O)c1ccc(Cl)nn1", "product": "O=C(O)c1c[c]c(Cl)nn1 + [H]", "bond_dissociation_enthalpy_ev": 4.942}
{"substituent": "cyano", "molecule": "N#Cc1ccc(C(=O)O)nn1", "product": "N#Cc1[c]cc(C(=O)O)nn1 + [H]", "bond_dissociation_enthalpy_ev": 4.947}
{"substituent": "trifluoromethyl", "molecule": "O=C(O)c1ccc(C(F)(F)F)nn1", "product": "O=C(O)c1c[c]c(C(F)(F)F)nn1 + [H]", "bond_dissociation_enthalpy_ev": 4.948}
{"substituent": "hydroxy", "molecule": "O=C(O)c1ccc(O)nn1", "product": "O=C(O)c1c[c]c(O)nn1 + [H]", "bond_dissociation_enthalpy_ev": 4.954}
{"substituent": "methoxycarbonyl", "molecule": "COC(=O)c1ccc(C(=O)O)nn1", "product": "COC(=O)c1[c]cc(C(=O)O)nn1 + [H]", "bond_dissociation_enthalpy_ev": 4.975}
{"substituent": "formyl", "molecule": "O=Cc1ccc(C(=O)O)nn1", "product": "O=Cc1[c]cc(C(=O)O)nn1 + [H]", "bond_dissociation_enthalpy_ev": 4.980}
{"substituent": "nitro", "molecule": "O=C(O)c1ccc([N+](=O)[O-])nn1", "product": "O=C(O)c1c[c]c([N+](=O)[O-])nn1 + [H]", "bond_dissociation_enthalpy_ev": 4.992}
{"substituent": "methylsulfonyl", "molecule": "CS(=O)(=O)c1ccc(C(=O)O)nn1", "product": "CS(=O)(=O)c1[c]cc(C(=O)O)nn1 + [H]", "bond_dissociation_enthalpy_ev": 4.999}
{"substituent": "carbamoyl", "molecule": "NC(=O)c1ccc(C(=O)O)nn1", "product": "NC(=O)c1[c]cc(C(=O)O)nn1 + [H]", "bond_dissociation_enthalpy_ev": 5.011}
{"substituent": "carboxy", "molecule": "O=C(O)c1ccc(C(=O)O)nn1", "product": "O=C(O)c1[c]cc(C(=O)O)nn1 + [H]", "bond_dissociation_enthalpy_ev": 5.017}